# Computed electron affinities of radicals (gas phase, 298.15 K, machine-learned potential, ±2 kJ/mol)

radical,anion,electron affinity (kJ/mol)
[CH2]C(=O)NC=CCOCC=C,C=CCOCC=CNC([CH2-])=O,204
C=CCOCC=C[O],C=CCOCC=C[O-],212
C=CCOCC=C[N]C(C)=O,C=CCOCC=C[N-]C(C)=O,257